Conformers (computed, gas phase, atoms numbered as in the SMILES, hydrogens last, ±0.004 eV)

**C[C@H]1CNC[C@H]2CCCC[C@]21OCc1ccccn1**

| conformer | shape | energy above the lowest (eV) |
| --- | --- | --- |
| 1 | C10-C11-O12-C13 -170°; C11-O12-C13-C14 -166°; O12-C13-C14-C15 4°; C1 on C2 equatorial; C7 on C6 equatorial; C10 on C11 axial; O12 on C11 equatorial; C5 on C6 axial; O12 on C11 axial; C2 on C11 equatorial | 0.000 |
| 2 | C10-C11-O12-C13 178°; C11-O12-C13-C14 172°; O12-C13-C14-C15 2°; C1 on C2 equatorial; C7 on C6 equatorial; C10 on C11 axial; O12 on C11 equatorial; C5 on C6 axial; O12 on C11 axial; C2 on C11 equatorial | 0.000 |
| 3 | C10-C11-O12-C13 53°; C11-O12-C13-C14 112°; O12-C13-C14-C15 14°; C1 on C2 equatorial; C7 on C6 equatorial; C10 on C11 axial; O12 on C11 equatorial; C5 on C6 axial; O12 on C11 axial; C2 on C11 equatorial | 0.109 |
| 4 | C10-C11-O12-C13 178°; C11-O12-C13-C14 -100°; O12-C13-C14-C15 123°; C1 on C2 equatorial; C7 on C6 equatorial; C10 on C11 axial; O12 on C11 equatorial; C5 on C6 axial; O12 on C11 axial; C2 on C11 equatorial | 0.149 |
| 5 | C10-C11-O12-C13 58°; C11-O12-C13-C14 99°; O12-C13-C14-C15 -171°; C1 on C2 equatorial; C7 on C6 equatorial; C10 on C11 axial; O12 on C11 equatorial; C5 on C6 axial; O12 on C11 axial; C2 on C11 equatorial | 0.271 |

**C[C@H]1CNC[C@H]2CCCC[C@@]21OCc1ccccn1**

| conformer | shape | energy above the lowest (eV) |
| --- | --- | --- |
| 1 | C10-C11-O12-C13 -43°; C11-O12-C13-C14 -150°; O12-C13-C14-C15 -83°; C1 on C2 equatorial; C7 on C6 equatorial; C10 on C11 equatorial; O12 on C11 axial; C5 on C6 equatorial; O12 on C11 axial; C2 on C11 equatorial | 0.000 |
| 2 | C10-C11-O12-C13 -66°; C11-O12-C13-C14 162°; O12-C13-C14-C15 -79°; C1 on C2 equatorial; C7 on C6 equatorial; C10 on C11 equatorial; O12 on C11 axial; C5 on C6 equatorial; O12 on C11 axial; C2 on C11 equatorial | 0.071 |
| 3 | C10-C11-O12-C13 173°; C11-O12-C13-C14 173°; O12-C13-C14-C15 4°; C1 on C2 equatorial; C7 on C6 equatorial; C10 on C11 equatorial; O12 on C11 axial; C5 on C6 equatorial; O12 on C11 axial; C2 on C11 equatorial | 0.100 |
| 4 | C10-C11-O12-C13 173°; C11-O12-C13-C14 -179°; O12-C13-C14-C15 3°; C1 on C2 equatorial; C7 on C6 equatorial; C10 on C11 equatorial; O12 on C11 axial; C5 on C6 equatorial; O12 on C11 axial; C2 on C11 equatorial | 0.101 |
| 5 | C10-C11-O12-C13 -50°; C11-O12-C13-C14 106°; O12-C13-C14-C15 -127°; C1 on C2 equatorial; C7 on C6 equatorial; C10 on C11 equatorial; O12 on C11 axial; C5 on C6 equatorial; O12 on C11 axial; C2 on C11 equatorial | 0.113 |

**C[C@H]1CNC[C@@H]2CCCC[C@]21OCc1ccccn1**

| conformer | shape | energy above the lowest (eV) |
| --- | --- | --- |
| 1 | C10-C11-O12-C13 61°; C11-O12-C13-C14 -169°; O12-C13-C14-C15 -6°; C1 on C2 axial; C7 on C6 equatorial; C10 on C11 equatorial; O12 on C11 axial; C5 on C6 equatorial; O12 on C11 axial; C2 on C11 equatorial | 0.000 |
| 2 | C10-C11-O12-C13 44°; C11-O12-C13-C14 77°; O12-C13-C14-C15 62°; C1 on C2 axial; C7 on C6 equatorial; C10 on C11 equatorial; O12 on C11 axial; C5 on C6 equatorial; O12 on C11 axial; C2 on C11 equatorial | 0.088 |
| 3 | C10-C11-O12-C13 62°; C11-O12-C13-C14 106°; O12-C13-C14-C15 -120°; C1 on C2 axial; C7 on C6 equatorial; C10 on C11 equatorial; O12 on C11 axial; C5 on C6 equatorial; O12 on C11 axial; C2 on C11 equatorial | 0.122 |
| 4 | C10-C11-O12-C13 47°; C11-O12-C13-C14 78°; O12-C13-C14-C15 -123°; C1 on C2 axial; C7 on C6 equatorial; C10 on C11 equatorial; O12 on C11 axial; C5 on C6 equatorial; O12 on C11 axial; C2 on C11 equatorial | 0.156 |
| 5 | C10-C11-O12-C13 50°; C11-O12-C13-C14 165°; O12-C13-C14-C15 0° | 0.190 |

**C[C@H]1CNCC[C@H](/C=C/[C@H]2CCCC[C@]2(CN)S(C)(=O)=O)C1**

| conformer | shape | energy above the lowest (eV) |
| --- | --- | --- |
| 1 | C6-C7-C8-C9 125°; C8-C9-C10-C11 122°; C14-C15-C16-N17 -47°; C15-C16-N17-H48 -160°; C14-C15-S18-C19 42°; C9 on C10 equatorial; C16 on C15 axial; S18 on C15 equatorial | 0.000 |
| 2 | C6-C7-C8-C9 -2°; C8-C9-C10-C11 130°; C14-C15-C16-N17 -62°; C15-C16-N17-H48 -91°; C14-C15-S18-C19 34°; C9 on C10 equatorial; C16 on C15 axial; S18 on C15 equatorial | 0.040 |
| 3 | C6-C7-C8-C9 116°; C8-C9-C10-C11 -6°; C14-C15-C16-N17 -41°; C15-C16-N17-H48 -62°; C14-C15-S18-C19 -73°; C9 on C10 equatorial; C16 on C15 axial; S18 on C15 equatorial | 0.098 |
| 4 | C6-C7-C8-C9 -123°; C8-C9-C10-C11 -31°; C14-C15-C16-N17 -51°; C15-C16-N17-H48 -40°; C14-C15-S18-C19 159°; C9 on C10 equatorial; C16 on C15 axial; S18 on C15 equatorial; hydrogen bond N17-H···O20 2.30 Å | 0.113 |
| 5 | C6-C7-C8-C9 -6°; C8-C9-C10-C11 -8°; C14-C15-C16-N17 -47°; C15-C16-N17-H48 83°; C14-C15-S18-C19 42°; C9 on C10 equatorial; C16 on C15 axial; S18 on C15 equatorial | 0.164 |

**C[C@H]1CNCC[C@H](/C=C\[C@@H]2CCCC[C@]2(CN)S(C)(=O)=O)C1**

| conformer | shape | energy above the lowest (eV) |
| --- | --- | --- |
| 1 | C6-C7-C8-C9 89°; C8-C9-C10-C11 -126°; C14-C15-C16-N17 54°; C15-C16-N17-H48 -79°; C14-C15-S18-C19 156°; C9 on C10 equatorial; C16 on C15 equatorial; S18 on C15 axial | 0.000 |
| 2 | C6-C7-C8-C9 146°; C8-C9-C10-C11 -103°; C14-C15-C16-N17 -65°; C15-C16-N17-H48 151°; C14-C15-S18-C19 33°; C9 on C10 equatorial; C16 on C15 equatorial; S18 on C15 axial | 0.049 |
| 3 | C6-C7-C8-C9 119°; C8-C9-C10-C11 -118°; C14-C15-C16-N17 -54°; C15-C16-N17-H48 -151°; C14-C15-S18-C19 37°; C9 on C10 equatorial; C16 on C15 equatorial; S18 on C15 axial | 0.107 |
| 4 | C6-C7-C8-C9 117°; C8-C9-C10-C11 -125°; C14-C15-C16-N17 56°; C15-C16-N17-H48 -87°; C14-C15-S18-C19 40°; C9 on C10 equatorial; C16 on C15 equatorial; S18 on C15 axial | 0.217 |
| 5 | C6-C7-C8-C9 -85°; C8-C9-C10-C11 -113°; C14-C15-C16-N17 53°; C15-C16-N17-H48 -64°; C14-C15-S18-C19 155°; C9 on C10 equatorial; C16 on C15 equatorial; S18 on C15 axial | 0.298 |

**C[C@H]1CNCC[C@H](/N=N/c2ccsc2N(C)C)C1**

| conformer | shape | energy above the lowest (eV) |
| --- | --- | --- |
| 1 | C6-C7-N8-N9 106°; N8-N9-C10-C11 1°; S13-C14-N15-C16 -134° | 0.000 |
| 2 | C6-C7-N8-N9 -117°; N8-N9-C10-C11 2°; S13-C14-N15-C16 -126° | 0.025 |
| 3 | C6-C7-N8-N9 131°; N8-N9-C10-C11 0°; S13-C14-N15-C16 3° | 0.136 |